Computed positions (Å) and forces (kJ/mol/Å, ±0.9), distorted molecules. Atoms in the order of the SMILES, hydrogens last

COC/C=N/C(C)=O

Energy above the relaxed shape: 74.2 kJ/mol

atom x y z Fx Fy Fz
C1 0.824 2.873 -1.657 182.6 20.1 -230.1
O2 1.011 1.802 -0.779 24.7 26.1 -119.4
C3 -0.244 1.304 -0.443 309.9 -453.7 -0.8
C4 0.103 0.075 0.422 -187.9 3.9 -28.4
N5 -0.728 -0.886 0.574 21.0 36.3 -9.1
C6 -0.387 -1.881 1.538 31.8 76.1 -14.2
C7 -0.516 -3.255 0.998 -299.8 -93.3 31.2
O8 -0.053 -1.582 2.664 -19.6 -33.7 -29.8
H9 0.332 2.618 -2.677 38.8 13.3 177.9
H10 1.834 3.275 -1.932 -71.3 -48.9 26.1
H11 0.345 3.673 -1.157 -99.1 81.5 30.2
H12 -0.805 0.935 -1.268 -67.7 19.2 -76.4
H13 -0.678 1.958 0.163 -253.6 276.7 219.2
H14 1.010 0.098 0.977 92.7 15.9 32.9
H15 -0.181 -4.006 1.688 13.7 -14.4 34.0
H16 -1.634 -3.491 0.717 183.2 62.5 81.4
H17 -0.059 -3.389 0.065 100.9 12.7 -124.8

Bond to hydrogen, length, relaxed length, force on H away from its neighbour:
C1–H9 1.161 1.093 -175.7
C1–H10 1.121 1.085 -88.2
C1–H11 1.058 1.095 120.8
C3–H12 1.064 1.094 88.3
C3–H13 0.992 1.099 427.4
C4–H14 1.064 1.093 96.6
C7–H15 1.073 1.085 36.2
C7–H16 1.177 1.088 -206.0
C7–H17 1.048 1.089 153.6

CO/C(CN)=N/CCl

Energy above the relaxed shape: 83.2 kJ/mol

atom x y z Fx Fy Fz
C1 -1.913 -1.455 0.655 -238.4 95.3 274.7
O2 -1.495 -0.101 0.620 309.2 14.0 -14.4
C3 -0.067 0.025 0.392 -409.3 62.0 -5.8
C4 0.250 1.476 0.278 270.3 -44.2 -179.2
N5 -0.251 2.060 -0.970 12.1 64.4 84.7
N6 0.551 -1.016 0.106 139.5 -30.2 16.2
C7 1.949 -0.821 -0.197 155.8 -339.8 72.2
Cl8 2.166 -0.233 -1.844 17.4 21.0 -40.9
H9 -1.801 -1.957 -0.245 16.2 -69.5 -173.5
H10 -3.014 -1.305 0.948 145.9 -71.8 -58.8
H11 -1.422 -2.048 1.447 -5.3 43.7 -29.2
H12 1.388 1.627 0.261 -156.5 -26.1 10.0
H13 -0.102 1.973 1.118 -86.6 103.5 129.4
H14 -1.227 1.932 -1.083 -112.8 -0.3 45.4
H15 0.105 1.598 -1.766 98.4 -57.1 -68.0
H16 2.416 -1.929 -0.167 -77.6 254.7 -18.0
H17 2.571 -0.204 0.492 -78.4 -19.6 -44.8

Bond to hydrogen, length, relaxed length, force on H away from its neighbour:
C1–H9 1.037 1.086 186.0
C1–H10 1.149 1.085 -164.2
C1–H11 1.105 1.088 -46.8
C4–H12 1.148 1.086 -158.7
C4–H13 1.038 1.089 183.7
N5–H14 0.991 1.011 106.0
N5–H15 0.987 1.012 117.1
C7–H16 1.203 1.082 -265.2
C7–H17 1.115 1.090 -82.3